**Tautomers, computed (isolated molecules, 298.15 K, ±3 kJ/mol)**

tautomer A,tautomer B,ΔH (A to B) (kJ/mol),ΔG (A to B) (kJ/mol)
CC(=O)C(N)NC(=O)c1ccccc1,CC(=O)C(N)N=C(O)c1ccccc1,45.0,48.1
CC(=O)C(N)NC(=O)c1ccccc1,CC(O)C(=N)N=C(O)c1ccccc1,33.2,38.2
CC(=O)C(N)NC(=O)c1ccccc1,CC(O)C(N)=NC(=O)c1ccccc1,3.4,7.2
CC(=O)C(N)NC(=O)c1ccccc1,C=C(O)C(N)NC(=O)c1ccccc1,52.7,58.2
CC(=O)C(NC(=O)c1ccccc1)C(C)=O,C=C(O)C(NC(=O)c1ccccc1)=C(C)O,76.1,82.3
CC(=O)C(NC(=O)c1ccccc1)C(C)=O,C=C(O)C(N=C(O)c1ccccc1)C(=C)O,151.6,157.1
CC(=O)C(NC(=O)c1ccccc1)C(C)=O,C=C(O)C(NC(=O)c1ccccc1)C(C)=O,40.6,43.8
CC(=O)C(NC(=O)c1ccccc1)C(C)=O,C=C(O)C(N=C(O)c1ccccc1)=C(C)O,118.1,122.2
CC(=O)C(NC(=O)c1ccccc1)C(N)=O,CC(O)=C(N=C(O)c1ccccc1)C(=N)O,120.5,123.7
CC(=O)C(NC(=O)c1ccccc1)C(N)=O,CC(=O)C(N=C(O)c1ccccc1)C(N)=O,51.5,52.2
CC(=O)C(NC(=O)c1ccccc1)C(N)=O,C=C(O)C(N=C(O)c1ccccc1)=C(N)O,169.0,172.5
CC(=O)C(NC(=O)c1ccccc1)C(N)=O,C=C(O)C(N=C(O)c1ccccc1)C(N)=O,90.0,93.2
CC(=O)C(NC(=O)c1ccccc1)S(C)(=O)=O,C=C(O)C(N=C(O)c1ccccc1)S(C)(=O)=O,93.1,98.0
CC(=O)C(NC(=O)c1ccccc1)S(C)(=O)=O,CC(O)=C(N=C(O)c1ccccc1)S(C)(=O)=O,60.1,63.3
CC(=O)C(NC(=O)c1ccccc1)S(C)(=O)=O,CC(O)=C(NC(=O)c1ccccc1)S(C)(=O)=O,25.3,29.1
CC(=O)C(NC(=O)c1ccccc1)S(C)(=O)=O,C=C(O)C(NC(=O)c1ccccc1)S(C)(=O)=O,48.8,52.3
CC(=O)C(O)NC(=O)c1ccccc1,CC(O)C(O)=NC(=O)c1ccccc1,6.5,10.1
CC(=O)C(O)NC(=O)c1ccccc1,C=C(O)C(O)N=C(O)c1ccccc1,102.6,105.9
CC(=O)C(O)NC(=O)c1ccccc1,CC(=O)C(O)N=C(O)c1ccccc1,43.6,44.9
CC(=O)C(O)NC(=O)c1ccccc1,CC(O)C(=O)N=C(O)c1ccccc1,5.2,8.5
CC(=O)NC(Br)NC(=O)c1ccccc1,CC(O)=NC(Br)NC(=O)c1ccccc1,44.1,48.8
CC(=O)NC(Br)NC(=O)c1ccccc1,CC(=O)NC(Br)N=C(O)c1ccccc1,40.7,43.4
CC(=O)NC(Br)NC(=O)c1ccccc1,CC(O)=NC(Br)N=C(O)c1ccccc1,84.9,89.0
CC(=O)NC(Br)NC(=O)c1ccccc1,C=C(O)NC(Br)NC(=O)c1ccccc1,107.9,109.9